**Reaction enthalpies from bond strengths (computed, gas phase, 298.15 K, bond dissociation enthalpies in kJ/mol, ±2 kJ/mol)**

CC(C=O)CCN(C)C + BrBr (bromine) -> CBr (bromomethane) + CN(C)CCC(Br)C=O
Broken: C-C in CC(C=O)CCN(C)C 337, Br-Br in BrBr (bromine) 192
Formed: C-Br in CBr (bromomethane) 294, C-Br in CN(C)CCC(Br)C=O 262
ΔH = 529 - 556 = -27 kJ/mol